# Computed bonds broken and formed (isolated molecules, 298.15 K, bond dissociation enthalpies in kJ/mol, machine-learned potential, ±2 kJ/mol)

C=CCOC(=O)C(O)C(C)=O + OO -> CC(=O)C(O)C(=O)OCO + C=CO
Broken: C-C in C=CCOC(=O)C(O)C(C)=O 419, O-O in OO 210
Formed: C-O in CC(=O)C(O)C(=O)OCO 421, C-O in C=CO 459
ΔH = 629 - 880 = -251 kJ/mol